**Calculated electron affinities of radicals (gas phase, 298.15 K, machine-learned potential, ±2 kJ/mol)**

radical: anion, electron affinity (kJ/mol)
[CH2]C(=O)c1cc(CO)nc(-c2ccccc2)n1: [CH2-]C(=O)c1cc(CO)nc(-c2ccccc2)n1, 244.8
[CH2]C(=O)c1cc(C(N)=O)nc(S)n1: [CH2-]C(=O)c1cc(C(N)=O)nc(S)n1, 248.2
CC(=O)c1cc(C[O])nc(-c2ccccc2)n1: CC(=O)c1cc(C[O-])nc(-c2ccccc2)n1, 250.4
CC(=O)c1cc(C(N)=O)nc([S])n1: CC(=O)c1cc(C(N)=O)nc([S-])n1, 325.7
CC(=O)c1cc(C([NH])=O)nc(S)n1: CC(=O)c1cc(C([NH-])=O)nc(S)n1, 340.9